Enthalpies of isomers (computed, isolated molecules, 298.15 K, from a machine-learned potential, ±1 kJ/mol):

C13H12O2

isomer	relative enthalpy (kJ/mol)
C=C/C=C(/Oc1ccccc1)C(=O)C=C	8
C=C/C=C(\Oc1ccccc1)C(=O)C=C	0

C6H13NS

isomer	relative enthalpy (kJ/mol)
CS/C=N\CC(C)C	7
CS/C=N/CC(C)C	0

C9H16FNO2

isomer	relative enthalpy (kJ/mol)
CC[C@H]1NCC[C@](F)(C=O)[C@H]1OC	3
CC[C@H]1NCC[C@@](F)(C=O)[C@H]1OC	2
CC[C@H]1NCC[C@](F)(C=O)[C@@H]1OC	1
CC[C@H]1NCC[C@@](F)(C=O)[C@@H]1OC	0